## Vibrations, calculated (isolated molecules, harmonic)

### C=CC[C@@H]1C(=O)NC(=O)[C@H]1OC, C8H11NO3

Frequencies (harmonic, cm-1): 34, 62, 80, 115, 129, 144, 187, 218, 272, 291, 363, 378, 425, 467, 546, 611, 634, 658, 666, 697, 743, 882, 917, 939, 944, 965, 1011, 1017, 1050, 1129, 1140, 1173, 1188, 1198, 1217, 1249, 1267, 1303, 1316, 1331, 1350, 1370, 1376, 1401, 1461, 1480, 1493, 1498, 1524, 1695, 1804, 1845, 2988, 3017, 3037, 3057, 3091, 3105, 3141, 3154, 3155, 3236, 3613
Zero-point energy: 117.0 kcal/mol
Entropy at 298.15 K (vibrations below 60 cm^-1 counted as 60): 455.8 J/(mol K)
Rotational constants (GHz): 1.069, 0.892, 0.533

### COc1ccc(/C=C/C2CC2)cc1, C12H14O

Frequencies (harmonic, cm-1): 20, 59, 75, 96, 113, 190, 222, 263, 267, 308, 343, 419, 434, 440, 509, 535, 554, 647, 727, 769, 780, 814, 821, 831, 849, 859, 900, 923, 947, 973, 979, 982, 1029, 1050, 1074, 1084, 1127, 1130, 1183, 1186, 1197, 1204, 1213, 1217, 1240, 1290, 1292, 1330, 1336, 1347, 1410, 1455, 1473, 1480, 1507, 1512, 1518, 1555, 1623, 1661, 1707, 3021, 3088, 3131, 3138, 3144, 3149, 3157, 3169, 3175, 3186, 3205, 3218, 3231, 3245
Zero-point energy: 143.4 kcal/mol
Entropy at 298.15 K (vibrations below 60 cm^-1 counted as 60): 463.3 J/(mol K)
Rotational constants (GHz): 2.891, 0.278, 0.260

### COc1ccc(/C=C\C2CC2)cc1, C12H14O

Frequencies (harmonic, cm-1): 31, 48, 81, 102, 156, 183, 243, 261, 274, 331, 338, 418, 428, 499, 517, 567, 630, 673, 719, 733, 764, 784, 825, 832, 837, 857, 892, 924, 954, 968, 983, 986, 1030, 1050, 1076, 1083, 1128, 1143, 1146, 1183, 1196, 1206, 1212, 1222, 1229, 1273, 1294, 1334, 1339, 1352, 1444, 1464, 1474, 1480, 1506, 1512, 1518, 1555, 1619, 1660, 1693, 3020, 3088, 3134, 3142, 3147, 3156, 3158, 3176, 3184, 3192, 3207, 3219, 3229, 3243
Zero-point energy: 143.8 kcal/mol
Entropy at 298.15 K (vibrations below 60 cm^-1 counted as 60): 456.9 J/(mol K)
Rotational constants (GHz): 2.257, 0.341, 0.311

### C=CCNC(=O)c1cccc(C2CC2)c1, C13H15NO

Frequencies (harmonic, cm-1): 19, 42, 50, 65, 100, 133, 138, 178, 205, 307, 316, 335, 345, 392, 419, 472, 490, 548, 559, 575, 636, 672, 706, 750, 767, 799, 814, 834, 866, 903, 910, 936, 937, 941, 947, 992, 1012, 1015, 1019, 1053, 1058, 1079, 1082, 1114, 1115, 1133, 1173, 1193, 1208, 1211, 1246, 1275, 1302, 1319, 1322, 1349, 1401, 1420, 1450, 1468, 1474, 1476, 1509, 1530, 1560, 1631, 1657, 1697, 1736, 3045, 3104, 3145, 3148, 3149, 3162, 3170, 3175, 3184, 3192, 3202, 3232, 3243, 3245, 3649
Zero-point energy: 157.9 kcal/mol
Entropy at 298.15 K (vibrations below 60 cm^-1 counted as 60): 501.8 J/(mol K)
Rotational constants (GHz): 1.119, 0.309, 0.273